Computed enthalpies of homolysis (isolated molecules, 298.15 K, some bonds left out, ±0.02 eV)

**NNC(=S)NF**

bond: radicals formed | enthalpy of homolysis (eV)
- N-H: NNC(=S)[N]F + hydrogen atom ([H]) | 3.771
- N-H: [NH]NC(=S)NF + hydrogen atom ([H]) | 3.701
- N-H: N[N]C(=S)NF + hydrogen atom ([H]) | 3.559
- C-N: NN[C]=S + [NH]F | 3.337
- N-N: amino radical ([NH2]) + [NH]C(=S)NF | 2.872
- F-N: [NH]C(=S)NN + fluorine atom ([F]) | 2.624

**CN(C)C(C)(C)CCN**

- C-H: [CH2]C(C)(CCN)N(C)C + hydrogen atom ([H]) | 4.404
- N-H: CN(C)C(C)(C)CC[NH] + hydrogen atom ([H]) | 4.356
- C-H: CN(C)C(C)(C)[CH]CN + hydrogen atom ([H]) | 4.307
- C-H: [CH2]N(C)C(C)(C)CCN + hydrogen atom ([H]) | 3.973
- C-H: CN(C)C(C)(C)C[CH]N + hydrogen atom ([H]) | 3.905
- C-N: [CH2]CC(C)(C)N(C)C + amino radical ([NH2]) | 3.702
- C-C: [CH2]C(C)(C)N(C)C + [CH2]N | 3.552
- C-C: C[C](CCN)N(C)C + methyl radical ([CH3]) | 3.484
- C-C: C[C](C)N(C)C + [CH2]CN | 3.477
- C-N: methyl radical ([CH3]) + C[N]C(C)(C)CCN | 3.293
- C-N: C[N]C + C[C](C)CCN | 3.242